Calculated conformers (isolated molecules, atoms numbered as in the SMILES, hydrogens last, ±0.1 kcal/mol)

O=C(F)CCC(=O)S:

conformer,shape,relative energy (kcal/mol)
1,O1-C2-C4-C5 9°; C2-C4-C5-C6 69°; C4-C5-C6-O7 10°; C5-C6-S8-H13 -178°,0.00
2,O1-C2-C4-C5 0°; C2-C4-C5-C6 180°; C4-C5-C6-O7 0°; C5-C6-S8-H13 180°,0.49
3,O1-C2-C4-C5 -10°; C2-C4-C5-C6 -70°; C4-C5-C6-O7 -8°; C5-C6-S8-H13 -2°,0.96
4,O1-C2-C4-C5 0°; C2-C4-C5-C6 179°; C4-C5-C6-O7 -1°; C5-C6-S8-H13 0°,1.22
5,O1-C2-C4-C5 120°; C2-C4-C5-C6 176°; C4-C5-C6-O7 -6°; C5-C6-S8-H13 178°,1.73

C[Si](C)(C)[C@H]1CC[C@H](c2ccc(N)cc2)C1:

conformer,shape,relative energy (kcal/mol)
1,C1-Si2-C5-C6 -179°; C7-C8-C9-C10 116°; C11-C12-N13-H34 156°,0.00
2,C1-Si2-C5-C6 60°; C7-C8-C9-C10 -17°; C11-C12-N13-H34 27°,0.13
3,C1-Si2-C5-C6 175°; C7-C8-C9-C10 177°; C11-C12-N13-H34 -155°,0.33
4,C1-Si2-C5-C6 65°; C7-C8-C9-C10 -101°; C11-C12-N13-H34 -27°,0.40